## Computed electron affinities of radicals (isolated molecules, 298.15 K, from a machine-learned potential, ±0.5 kcal/mol)

radical,anion,electron affinity (kcal/mol)
[CH2]S(=O)C(C=C)SC#N,C=CC(SC#N)S([CH2-])=O,58.6
C=C[C](SC#N)S(C)=O,C=C[C-](SC#N)S(C)=O,60.5